Bonds broken and formed, calculated (gas phase, 298.15 K, bond dissociation enthalpies in kJ/mol, ±2 kJ/mol)

Cc1cccc(S(N)(=O)=O)c1 + S (hydrogen sulfide) -> NS(=O)(=O)c1cccc(S)c1 + C (methane)
Broken: C-C in Cc1cccc(S(N)(=O)=O)c1 435.2, S-H in S (hydrogen sulfide) 380.5
Formed: C-S in NS(=O)(=O)c1cccc(S)c1 367.7, C-H in C (methane) 438.0
ΔH = 815.7 - 805.7 = 10.0 kJ/mol

NC(O)CC(F)(F)F + BrBr (bromine) -> Br (hydrogen bromide) + NC(O)(Br)CC(F)(F)F
Broken: H-C in NC(O)CC(F)(F)F 392.8, Br-Br in BrBr (bromine) 192.5
Formed: H-Br in Br (hydrogen bromide) 364.7, C-Br in NC(O)(Br)CC(F)(F)F 273.3
ΔH = 585.3 - 638.0 = -52.7 kJ/mol

CC(=O)NCNCC(=O)O + S (hydrogen sulfide) -> CC(=O)S + NCNCC(=O)O
Broken: C-N in CC(=O)NCNCC(=O)O 413.0, S-H in S (hydrogen sulfide) 380.5
Formed: C-S in CC(=O)S 310.1, N-H in NCNCC(=O)O 424.9
ΔH = 793.5 - 735.0 = 58.5 kJ/mol